Electron affinities of radicals (computed, isolated molecules, 298.15 K, ±0.6 kcal/mol):

| radical | anion | electron affinity (kcal/mol) |
| --- | --- | --- |
| [C]#CCC=Cc1cccc(-c2ccccc2)c1 | [C-]#CCC=Cc1cccc(-c2ccccc2)c1 | 74.1 |
| [C]#CCC=Cc1cccc(C#N)c1 | [C-]#CCC=Cc1cccc(C#N)c1 | 76.4 |